**Effects of one substituent, computed (isolated molecules, 298.15 K, from a machine-learned potential, ±2 kJ/mol)**

**Bond dissociation enthalpy**

| substituent | molecule | product | bond dissociation enthalpy (kJ/mol) |
| --- | --- | --- | --- |
| dimethylamino | C=CC(CN(C)C)N=O | C=C[CH]CN(C)C + [N]=O | 106.0 |
| 2-thienyl | C=CC(Cc1cccs1)N=O | C=C[CH]Cc1cccs1 + [N]=O | 108.3 |
| phenoxy | C=CC(COc1ccccc1)N=O | C=C[CH]COc1ccccc1 + [N]=O | 107.8 |
| propynyl | C=CC(CC#CC)N=O | C=C[CH]CC#CC + [N]=O | 108.7 |
| H | C=CC(C)N=O | C=C[CH]C + [N]=O | 105.0 |
| cyclobutyl | C=CC(CC1CCC1)N=O | C=C[CH]CC1CCC1 + [N]=O | 109.3 |
| 4-(trifluoromethyl)phenyl | C=CC(Cc1ccc(C(F)(F)F)cc1)N=O | C=C[CH]Cc1ccc(C(F)(F)F)cc1 + [N]=O | 107.6 |
| 4-cyanophenyl | C=CC(Cc1ccc(C#N)cc1)N=O | C=C[CH]Cc1ccc(C#N)cc1 + [N]=O | 108.8 |
| phenyl | C=CC(Cc1ccccc1)N=O | C=C[CH]Cc1ccccc1 + [N]=O | 108.1 |

| substituent | molecule | product | bond dissociation enthalpy (kJ/mol) |
| --- | --- | --- | --- |
| benzyl | CCCCCCCCc1ccccc1 | CC[CH]CCCCCc1ccccc1 + [H] | 411.8 |
| hydroxy | CCCCCCCO | CC[CH]CCCCO + [H] | 413.5 |
| acetyl | CCCCCCCC(C)=O | CC[CH]CCCCC(C)=O + [H] | 411.7 |
| mercapto | CCCCCCCS | CC[CH]CCCCS + [H] | 414.9 |
| hydroxymethyl | CCCCCCCCO | CC[CH]CCCCCO + [H] | 411.6 |
| carboxy | CCCCCCCC(=O)O | CC[CH]CCCCC(=O)O + [H] | 413.6 |
| ethynyl | C#CCCCCCCC | C#CCCCC[CH]CC + [H] | 411.7 |
| ethyl | CCCCCCCCC | CC[CH]CCCCCC + [H] | 413.4 |
| aminomethyl | CCCCCCCCN | CC[CH]CCCCCN + [H] | 411.8 |
| methyl | CCCCCCCC | CC[CH]CCCCC + [H] | 411.9 |
| cyano | CCCCCCCC#N | CC[CH]CCCCC#N + [H] | 412.8 |
| cyclopropyl | CCCCCCCC1CC1 | CC[CH]CCCCC1CC1 + [H] | 413.9 |
| H | CCCCCCC | CC[CH]CCCC + [H] | 413.8 |
| nitro | CCCCCCC[N+](=O)[O-] | CC[CH]CCCC[N+](=O)[O-] + [H] | 413.0 |
| fluoro | CCCCCCCF | CC[CH]CCCCF + [H] | 413.0 |
| carbamoyl | CCCCCCCC(N)=O | CC[CH]CCCCC(N)=O + [H] | 411.2 |
| methoxy | CCCCCCCOC | CC[CH]CCCCOC + [H] | 414.0 |
| trifluoromethyl | CCCCCCCC(F)(F)F | CC[CH]CCCCC(F)(F)F + [H] | 412.0 |
| bromo | CCCCCCCBr | CC[CH]CCCCBr + [H] | 414.1 |
| amino | CCCCCCCN | CC[CH]CCCCN + [H] | 413.9 |

**Imine formation with methylamine with CN**

| substituent | molecule | product | reaction enthalpy (kJ/mol) |
| --- | --- | --- | --- |
| hydroxymethyl | COc1ccc(CC(=O)CO)cc1 | CN=C(CO)Cc1ccc(OC)cc1 + O | -2.5 |
| H | COc1ccc(CC=O)cc1 | CN=CCc1ccc(OC)cc1 + O | -21.7 |
| cyclopropyl | COc1ccc(CC(=O)C2CC2)cc1 | CN=C(Cc1ccc(OC)cc1)C1CC1 + O | 7.3 |
| oxiranyl | COc1ccc(CC(=O)C2CO2)cc1 | CN=C(Cc1ccc(OC)cc1)C1CO1 + O | -6.8 |
| vinyl | C=CC(=O)Cc1ccc(OC)cc1 | C=CC(Cc1ccc(OC)cc1)=NC + O | -7.0 |
| fluoromethyl | COc1ccc(CC(=O)CF)cc1 | CN=C(CF)Cc1ccc(OC)cc1 + O | -4.7 |
| carboxy | COc1ccc(CC(=O)C(=O)O)cc1 | CN=C(Cc1ccc(OC)cc1)C(=O)O + O | -26.1 |